Deprotonation enthalpies (computed, gas phase, 298.15 K, from a machine-learned potential, ±2 kJ/mol)

CC#CC(C)(O)O

{"ion_formed": "CC#CC(C)([O-])O", "atom": "O", "deprotonation_enthalpy_kj_per_mol": 1507}

CC(=O)CC=CC(=O)CS

{"ion_formed": "CC(=O)[CH-]C=CC(=O)CS", "atom": "C", "deprotonation_enthalpy_kj_per_mol": 1382}
{"ion_formed": "CC(=O)CC=CC(=O)C[S-]", "atom": "S", "deprotonation_enthalpy_kj_per_mol": 1419}
{"ion_formed": "CC(=O)CC=CC(=O)[CH-]S", "atom": "C", "deprotonation_enthalpy_kj_per_mol": 1462}
{"ion_formed": "[CH2-]C(=O)CC=CC(=O)CS", "atom": "C", "deprotonation_enthalpy_kj_per_mol": 1471}

C#Cc1cccc(C=CC)c1

{"ion_formed": "[C-]#Cc1cccc(C=CC)c1", "atom": "C", "deprotonation_enthalpy_kj_per_mol": 1551}

ON=Cc1ccnnn1

{"ion_formed": "[O-]N=Cc1ccnnn1", "atom": "O", "deprotonation_enthalpy_kj_per_mol": 1406}

C#Cc1nnncc1C(=O)CC=C

{"ion_formed": "C#Cc1nnncc1C(=O)[CH-]C=C", "atom": "C", "deprotonation_enthalpy_kj_per_mol": 1381}
{"ion_formed": "[C-]#Cc1nnncc1C(=O)CC=C", "atom": "C", "deprotonation_enthalpy_kj_per_mol": 1447}

COCC(=O)C=CCOC(C)=O

{"ion_formed": "CO[CH-]C(=O)C=CCOC(C)=O", "atom": "C", "deprotonation_enthalpy_kj_per_mol": 1482}
{"ion_formed": "[CH2-]C(=O)OCC=CC(=O)COC", "atom": "C", "deprotonation_enthalpy_kj_per_mol": 1518}